**Acidities, calculated (gas phase, 298.15 K, ±1.7 kJ/mol)**

**C=C(O)CCO**

ion formed,atom,deprotonation enthalpy (kJ/mol)
C=C([O-])CCO,O,1442.7

**C=C(O)CCl**

ion formed,atom,deprotonation enthalpy (kJ/mol)
C=C([O-])CCl,O,1456.5

**C=C(O)CF**

ion formed,atom,deprotonation enthalpy (kJ/mol)
C=C([O-])CF,O,1464.8

**C=C(O)CO**

ion formed,atom,deprotonation enthalpy (kJ/mol)
C=C([O-])CO,O,1446.6

**C=C(O)COC(C)=O**

ion formed,atom,deprotonation enthalpy (kJ/mol)
C=C([O-])COC(C)=O,O,1470.2
C=C(O)COC([CH2-])=O,C,1488.6

**C=C(O)CS**

ion formed,atom,deprotonation enthalpy (kJ/mol)
C=C(O)C[S-],S,1421.8
C=C([O-])CS,O,1454.2

**C=C(O)CS(C)(=O)=O**

ion formed,atom,deprotonation enthalpy (kJ/mol)
C=C([O-])CS(C)(=O)=O,O,1430.1
C=C(O)[CH-]S(C)(=O)=O,C,1462.0
C=C(O)CS([CH2-])(=O)=O,C,1492.9

**C=C(O)CS(C)=O**

ion formed,atom,deprotonation enthalpy (kJ/mol)
C=C([O-])CS(C)=O,O,1444.9
C=C(O)[CH-]S(C)=O,C,1502.3
C=C(O)CS([CH2-])=O,C,1514.6